Conformers, calculated (isolated molecules, atoms numbered as in the SMILES, hydrogens last, ±0.4 kJ/mol):

**C[C@H](C#N)[C@H]1CO1**

| conformer | shape | ΔE (kJ/mol) |
| --- | --- | --- |
| 1 | C1-C2-C5-C6 -144° | 0.0 |
| 2 | C1-C2-C5-C6 -26° | 6.8 |

**C[C@H](C#N)[C@@H]1CO1**

| conformer | shape | ΔE (kJ/mol) |
| --- | --- | --- |
| 1 | C1-C2-C5-C6 24° | 0.0 |
| 2 | C1-C2-C5-C6 -90° | 1.0 |

**C[C@H](C#N)CBr**

| conformer | shape | ΔE (kJ/mol) |
| --- | --- | --- |
| 1 | C1-C2-C5-Br6 -67° | 0.0 |
| 2 | C1-C2-C5-Br6 -174° | 2.9 |
| 3 | C1-C2-C5-Br6 61° | 3.1 |

**C[C@H](C#N)CC(=O)O**

| conformer | shape | ΔE (kJ/mol) |
| --- | --- | --- |
| 1 | C1-C2-C5-C6 -71°; C2-C5-C6-O7 -14°; C5-C6-O8-H15 178° | 0.0 |
| 2 | C1-C2-C5-C6 -169°; C2-C5-C6-O7 21°; C5-C6-O8-H15 -178° | 3.1 |
| 3 | C1-C2-C5-C6 -60°; C2-C5-C6-O7 126°; C5-C6-O8-H15 -179° | 5.1 |
| 4 | C1-C2-C5-C6 -179°; C2-C5-C6-O7 -142°; C5-C6-O8-H15 -180° | 7.1 |
| 5 | C1-C2-C5-C6 65°; C2-C5-C6-O7 -2°; C5-C6-O8-H15 -180° | 7.3 |

**C[C@H](C#N)CCc1ccccc1**

| conformer | shape | ΔE (kJ/mol) |
| --- | --- | --- |
| 1 | C1-C2-C5-C6 -179°; C2-C5-C6-C7 58°; C5-C6-C7-C8 -103° | 0.0 |
| 2 | C1-C2-C5-C6 -177°; C2-C5-C6-C7 179°; C5-C6-C7-C8 -87° | 4.4 |
| 3 | C1-C2-C5-C6 -63°; C2-C5-C6-C7 -58°; C5-C6-C7-C8 -66° | 5.7 |
| 4 | C1-C2-C5-C6 82°; C2-C5-C6-C7 -62°; C5-C6-C7-C8 109° | 8.4 |
| 5 | C1-C2-C5-C6 -63°; C2-C5-C6-C7 -176°; C5-C6-C7-C8 -87° | 9.0 |

**C[C@H](C#N)C[N+](=O)[O-]**

| conformer | shape | ΔE (kJ/mol) |
| --- | --- | --- |
| 1 | C1-C2-C5-N6 -62°; C2-C5-N6-O7 -50° | 0.0 |
| 2 | C1-C2-C5-N6 -174°; C2-C5-N6-O7 -148° | 4.4 |
| 3 | C1-C2-C5-N6 50°; C2-C5-N6-O7 -110° | 8.8 |